# Computed tautomers (gas phase, 298.15 K, ±2 kJ/mol)

tautomer A	tautomer B	ΔH (A to B) (kJ/mol)	ΔG (A to B) (kJ/mol)
CC(=O)N1CCC(C(F)(F)F)C1	C=C(O)N1CCC(C(F)(F)F)C1	99.8	102.1
CC(=O)N1CCC(C(N)=O)C1	CC(=O)N1CCC(C(=N)O)C1	52.4	49.3
CC(=O)N1CCC(C(N)=O)C1	C=C(O)N1CCC(C(N)=O)C1	104.7	99.4
CC(=O)N1CCC(C(N)=O)C1	C=C(O)N1CCC(C(=N)O)C1	150.9	149.6
CC(=O)N1CCC(C(N)=O)C1	C=C(O)N1CCC(=C(N)O)C1	199.4	195.6
CC(=O)N1CCC(C2CC2)C1	C=C(O)N1CCC(C2CC2)C1	103.5	104.4